**Electron affinities of radicals, computed (isolated molecules, 298.15 K, ±2 kJ/mol)**

radical,anion,electron affinity (kJ/mol)
[C]#CC(CCC)CCC(C)=O,[C-]#CC(CCC)CCC(C)=O,314
C#CC(C[CH]C(C)=O)CCC,C#CC(C[CH-]C(C)=O)CCC,187
C#CC(CCC)CCC([CH2])=O,C#CC(CCC)CCC([CH2-])=O,197
[CH2]C(=O)Nc1ccc(C#N)nc1,[CH2-]C(=O)Nc1ccc(C#N)nc1,241
CC(=O)[N]c1ccc(C#N)nc1,CC(=O)[N-]c1ccc(C#N)nc1,338